Computed bond dissociation enthalpy by substituent (gas phase, 298.15 K, machine-learned potential, ±0.5 kcal/mol):

substituent: molecule; product; bond dissociation enthalpy (kcal/mol)
cyclobutyl: O=CNC(=O)NC1CCC1; O=C[N]C(=O)NC1CCC1 + [H]; 116.0
dimethylphosphino: CP(C)NC(=O)NC=O; CP(C)NC(=O)[N]C=O + [H]; 116.7
2-oxopropyl: CC(=O)CNC(=O)NC=O; CC(=O)CNC(=O)[N]C=O + [H]; 117.0
ethyl: CCNC(=O)NC=O; CCNC(=O)[N]C=O + [H]; 117.1
H: NC(=O)NC=O; NC(=O)[N]C=O + [H]; 117.4
4-(trifluoromethyl)phenyl: O=CNC(=O)Nc1ccc(C(F)(F)F)cc1; O=C[N]C(=O)Nc1ccc(C(F)(F)F)cc1 + [H]; 118.8